**Reaction energies, computed (isolated molecules, 298.15 K, machine-learned potential, ±4 kJ/mol)**

| reaction | reaction enthalpy (kJ/mol) | ΔG (kJ/mol) |
| --- | --- | --- |
| C#Cc1cccc(OCO)c1 + nitric acid (O[N+](=O)[O-]) → C#Cc1ccc([N+](=O)[O-])c(OCO)c1 + water (O) | -105.0 | -98.0 |
| O=C(Oc1cnn[nH]1)C1CCC(OC(F)(F)F)CCO1 + methane (C) → CC1CCC(OC(F)(F)F)CCO1 + O=COc1cnn[nH]1 | 27.9 | 16.0 |